**Computed effects of one substituent (isolated molecules, 298.15 K, ±0.6 kcal/mol)**

**Bond dissociation enthalpy**

substituent: molecule; product; bond dissociation enthalpy (kcal/mol)
trifluoromethyl: CC(=O)OCC(=O)Nc1cccc(C(F)(F)F)c1; CC(=O)OCC(=O)[N]c1cccc(C(F)(F)F)c1 + [H]; 97.3
fluoro: CC(=O)OCC(=O)Nc1cccc(F)c1; CC(=O)OCC(=O)[N]c1cccc(F)c1 + [H]; 97.5
acetoxy: CC(=O)OCC(=O)Nc1cccc(OC(C)=O)c1; CC(=O)OCC(=O)[N]c1cccc(OC(C)=O)c1 + [H]; 97.9
formyl: CC(=O)OCC(=O)Nc1cccc(C=O)c1; CC(=O)OCC(=O)[N]c1cccc(C=O)c1 + [H]; 99.8
cyano: CC(=O)OCC(=O)Nc1cccc(C#N)c1; CC(=O)OCC(=O)[N]c1cccc(C#N)c1 + [H]; 101.7

substituent: molecule; product; bond dissociation enthalpy (kcal/mol)
methyl: Cc1cccc(OCC(N)=O)c1; Cc1[c]ccc(OCC(N)=O)c1 + [H]; 113.5
hydroxy: NC(=O)COc1cccc(O)c1; NC(=O)COc1cc[c]c(O)c1 + [H]; 114.4
acetoxy: CC(=O)Oc1cccc(OCC(N)=O)c1; CC(=O)Oc1[c]ccc(OCC(N)=O)c1 + [H]; 115.8
fluoro: NC(=O)COc1cccc(F)c1; NC(=O)COc1cc[c]c(F)c1 + [H]; 116.2
nitro: NC(=O)COc1cccc([N+](=O)[O-])c1; NC(=O)COc1cc[c]c([N+](=O)[O-])c1 + [H]; 116.6

**Proton affinity**

substituent: molecule; product; proton affinity (kcal/mol)
trifluoromethyl: N#CC(N)C(=O)NCC(F)(F)F; N#CC(N)C(=[OH+])NCC(F)(F)F; 201.6
methylsulfonyl: CS(=O)(=O)CNC(=O)C(N)C#N; CS(=O)(=O)CNC(=[OH+])C(N)C#N; 204.1
methylthio: CSCNC(=O)C(N)C#N; CSCNC(=[OH+])C(N)C#N; 208.2
vinyl: C=CCNC(=O)C(N)C#N; C=CCNC(=[OH+])C(N)C#N; 210.8
amino: N#CC(N)C(=O)NCN; N#CC(N)C(=[OH+])NCN; 214.2